**Calculated geometry and vibrations (isolated molecules, Å, at the energy minimum)**

O=C(OCC(=O)c1ncc[nH]1)c1ccncc1, C11H9N3O3:

26
O=C(OCC(=O)c1ncc[nH]1)c1ccncc1
O -1.4281 -0.1301 0.8669
C -0.3834 0.3650 1.2020
O 0.4060 1.0709 0.3710
C -0.0485 1.1047 -0.9710
C 0.1762 -0.2331 -1.6465
O 0.7391 -1.1620 -1.1078
C -0.3184 -0.3373 -3.0209
N -0.9270 0.6091 -3.7103
C -1.1924 0.0466 -4.9272
C -0.7378 -1.2508 -4.9650
N -0.1819 -1.4786 -3.7416
C 0.1767 0.2899 2.5784
C -0.5517 -0.3791 3.5547
C -0.0267 -0.4490 4.8381
N 1.1432 0.0917 5.1907
C 1.8308 0.7285 4.2400
C 1.3975 0.8565 2.9256
H -1.1022 1.3691 -1.0309
H 0.5366 1.8682 -1.4779
H -1.6941 0.5929 -5.7055
H -0.7666 -2.0004 -5.7336
H 0.2516 -2.3180 -3.3975
H -1.5010 -0.8298 3.3070
H -0.5680 -0.9621 5.6219
H 2.7761 1.1578 4.5450
H 1.9942 1.3792 2.1944

Harmonic vibrations (cm^-1): 21, 31, 34, 74, 108, 121, 154, 176, 185, 285, 310, 342, 384, 413, 466, 495, 515, 532, 618, 665, 674, 684, 715, 720, 768, 776, 808, 842, 866, 886, 898, 924, 962, 992, 1007, 1009, 1021, 1030, 1072, 1089, 1100, 1103, 1139, 1171, 1184, 1236, 1258, 1291, 1306, 1329, 1356, 1394, 1438, 1440, 1458, 1473, 1494, 1528, 1573, 1613, 1646, 1755, 1793, 3091, 3148, 3179, 3182, 3219, 3227, 3265, 3289, 3654
Zero-point energy: 121.5 kcal/mol
Entropy at 298.15 K (vibrations below 60 cm^-1 counted as 60): 500.0 J/(mol K)
Rotational constants (GHz): 1.894, 0.185, 0.183

O=C(CO)NCO, C3H7NO3:

14
O=C(CO)NCO
O -0.6564 -1.0988 0.6622
C 0.2389 -0.3803 0.2399
C 1.6519 -0.9135 0.1039
O 1.6939 -2.2643 0.4579
N 0.0282 0.9105 -0.1029
C -1.3240 1.4251 -0.0820
O -2.1511 0.8394 -1.0493
H 2.3099 -0.3223 0.7474
H 1.9853 -0.7803 -0.9294
H 0.7969 -2.4799 0.7498
H 0.7264 1.3825 -0.6498
H -1.7216 1.2643 0.9187
H -1.2837 2.4882 -0.2952
H -2.2944 -0.0705 -0.7715

Harmonic vibrations (cm^-1): 63, 93, 105, 224, 333, 406, 433, 450, 483, 558, 636, 715, 888, 1035, 1044, 1083, 1094, 1143, 1241, 1269, 1299, 1330, 1413, 1445, 1464, 1508, 1509, 1561, 1739, 3017, 3051, 3079, 3154, 3642, 3708, 3805
Zero-point energy: 71.5 kcal/mol
Entropy at 298.15 K (vibrations below 60 cm^-1 counted as 60): 364.6 J/(mol K)
Rotational constants (GHz): 7.006, 1.443, 1.304

C[Si](C)(C)CO/C=C/Cc1ccccc1, C13H20OSi:

35
C[Si](C)(C)CO/C=C/Cc1ccccc1
C -4.4472 -0.6760 0.6039
Si -2.9191 -1.6655 1.0208
C -3.1134 -3.4439 0.4996
C -2.5353 -1.5512 2.8411
C -1.4837 -0.9101 0.0552
O -0.3147 -1.6874 0.3207
C 0.8261 -1.2850 -0.2916
C 0.9948 -0.2433 -1.1101
C 2.3343 0.0886 -1.6982
C 2.8530 1.4368 -1.2517
C 3.2252 2.4060 -2.1796
C 3.7125 3.6424 -1.7641
C 3.8346 3.9226 -0.4093
C 3.4639 2.9609 0.5268
C 2.9739 1.7311 0.1073
H -5.3158 -1.0630 1.1386
H -4.3294 0.3723 0.8814
H -4.6700 -0.7183 -0.4630
H -3.3470 -3.5202 -0.5631
H -2.1900 -3.9947 0.6796
H -3.9146 -3.9339 1.0545
H -3.3254 -2.0037 3.4418
H -2.4294 -0.5120 3.1556
H -1.6016 -2.0666 3.0676
H -1.3107 0.1319 0.3506
H -1.6865 -0.9057 -1.0227
H 1.6473 -1.9422 -0.0340
H 0.1711 0.4141 -1.3523
H 2.2780 0.0830 -2.7886
H 3.0518 -0.6863 -1.4174
H 3.1330 2.1919 -3.2368
H 3.9945 4.3840 -2.4986
H 4.2120 4.8815 -0.0836
H 3.5545 3.1719 1.5833
H 2.6730 0.9900 0.8365

Harmonic vibrations (cm^-1): 16, 21, 25, 63, 72, 83, 138, 146, 155, 159, 177, 182, 201, 220, 250, 269, 291, 316, 337, 390, 411, 480, 587, 604, 628, 652, 678, 692, 700, 710, 721, 726, 759, 790, 798, 829, 843, 860, 868, 887, 891, 907, 929, 962, 986, 988, 1004, 1019, 1050, 1097, 1112, 1171, 1187, 1198, 1226, 1235, 1240, 1288, 1289, 1293, 1296, 1315, 1329, 1345, 1367, 1375, 1457, 1461, 1462, 1467, 1471, 1479, 1480, 1483, 1490, 1532, 1633, 1653, 1703, 2983, 3027, 3028, 3028, 3030, 3030, 3070, 3110, 3111, 3112, 3113, 3118, 3120, 3169, 3174, 3180, 3185, 3191, 3194, 3206
Zero-point energy: 185.5 kcal/mol
Entropy at 298.15 K (vibrations below 60 cm^-1 counted as 60): 574.9 J/(mol K)
Rotational constants (GHz): 1.205, 0.173, 0.167

CSc1cccc2ccc([N+](=O)[O-])cc12, C11H9NO2S:

24
CSc1cccc2ccc([N+](=O)[O-])cc12
C 3.0008 1.0176 0.8086
S 1.8830 2.1821 -0.0073
C 0.3208 1.5265 0.5068
C -0.4106 2.2100 1.4492
C -1.6732 1.7401 1.8720
C -2.1874 0.5802 1.3579
C -1.4693 -0.1512 0.3809
C -1.9956 -1.3464 -0.1714
C -1.3147 -2.0446 -1.1311
C -0.0739 -1.5425 -1.5629
N 0.6576 -2.2837 -2.5989
O 1.7587 -1.8698 -2.9288
O 0.1170 -3.2765 -3.0658
C 0.4802 -0.3958 -1.0661
C -0.2080 0.3278 -0.0655
H 4.0084 1.3196 0.5323
H 2.8874 1.0754 1.8877
H 2.8278 0.0000 0.4668
H -0.0022 3.1171 1.8716
H -2.2258 2.2998 2.6131
H -3.1490 0.2087 1.6857
H -2.9558 -1.7010 0.1778
H -1.7003 -2.9535 -1.5638
H 1.4243 -0.0399 -1.4486

Harmonic vibrations (cm^-1): 43, 66, 73, 110, 138, 162, 189, 218, 266, 301, 332, 410, 428, 434, 491, 523, 546, 556, 631, 636, 683, 725, 751, 769, 802, 810, 848, 857, 910, 935, 948, 979, 988, 995, 999, 1010, 1072, 1110, 1155, 1171, 1217, 1235, 1267, 1350, 1357, 1380, 1387, 1412, 1470, 1473, 1474, 1491, 1540, 1586, 1628, 1634, 1671, 3049, 3143, 3150, 3182, 3189, 3195, 3208, 3229, 3239
Zero-point energy: 111.8 kcal/mol
Entropy at 298.15 K (vibrations below 60 cm^-1 counted as 60): 474.7 J/(mol K)
Rotational constants (GHz): 0.807, 0.428, 0.291

NS(=O)(=O)[C@@H](C1CCC1)N(c1cccnn1)c1c[nH]nn1, C11H15N7O2S:

36
NS(=O)(=O)[C@@H](C1CCC1)N(c1cccnn1)c1c[nH]nn1
N 1.6210 2.6106 -0.3487
S 0.9288 1.9976 0.9881
O 0.2049 3.0693 1.5996
O 1.9311 1.2779 1.7113
C -0.3320 0.7610 0.5030
C -1.0899 1.1548 -0.7468
C -1.9900 2.4120 -0.6921
C -3.0232 1.6378 -1.5394
C -2.3489 0.3252 -1.0824
N 0.1557 -0.6027 0.5032
C 1.0371 -1.0782 -0.4503
C 1.3346 -2.4543 -0.5357
C 2.2066 -2.8342 -1.5177
C 2.7217 -1.8428 -2.3638
N 2.4070 -0.5663 -2.2473
N 1.5707 -0.1830 -1.2756
C -0.0220 -1.3430 1.6828
C 0.6008 -1.1864 2.8976
N 0.0269 -2.1358 3.6595
N -0.8822 -2.8497 2.9762
N -0.9192 -2.3638 1.7702
H 1.0282 3.3015 -0.7862
H 1.9026 1.8604 -0.9768
H -1.0169 0.8298 1.3501
H -0.4236 1.1922 -1.6061
H -2.3502 2.5884 0.3208
H -1.5916 3.3443 -1.0871
H -2.8705 1.8092 -2.6036
H -4.0749 1.7757 -1.3031
H -2.2404 -0.4821 -1.8023
H -2.8087 -0.0673 -0.1748
H 0.8700 -3.1620 0.1332
H 2.4829 -3.8694 -1.6529
H 3.4103 -2.0782 -3.1619
H 1.3521 -0.4957 3.2323
H 0.1912 -2.3527 4.6266

Harmonic vibrations (cm^-1): 34, 38, 49, 65, 75, 82, 93, 116, 126, 154, 186, 216, 240, 276, 300, 326, 332, 363, 373, 386, 408, 457, 468, 498, 549, 579, 607, 618, 639, 650, 701, 718, 746, 757, 769, 776, 802, 824, 826, 862, 890, 913, 922, 939, 940, 973, 981, 990, 1010, 1024, 1044, 1050, 1065, 1076, 1102, 1121, 1126, 1136, 1144, 1178, 1193, 1198, 1209, 1230, 1246, 1260, 1266, 1270, 1272, 1290, 1299, 1316, 1332, 1355, 1388, 1398, 1409, 1443, 1482, 1491, 1494, 1503, 1516, 1596, 1600, 1605, 1640, 3060, 3066, 3070, 3072, 3103, 3121, 3124, 3139, 3199, 3212, 3226, 3295, 3444, 3611, 3663
Zero-point energy: 176.4 kcal/mol
Entropy at 298.15 K (vibrations below 60 cm^-1 counted as 60): 586.4 J/(mol K)
Rotational constants (GHz): 0.328, 0.280, 0.234

CC(=O)CC(=O)CCCO, C7H12O3:

22
CC(=O)CC(=O)CCCO
C 0.2891 0.5661 3.3217
C 0.1125 0.4030 1.8385
O -0.9635 0.5555 1.3001
C 1.3608 0.0469 1.0514
C 1.1228 0.1340 -0.4434
O 1.5209 1.0901 -1.0690
C 0.3862 -1.0174 -1.0825
C -0.3150 -0.6499 -2.3810
C -1.4273 0.3690 -2.1715
O -2.3958 -0.0769 -1.2363
H 0.8001 -0.3008 3.7396
H -0.6763 0.7020 3.7979
H 0.9192 1.4354 3.5126
H 2.1653 0.7263 1.3328
H 1.6564 -0.9650 1.3428
H 1.1345 -1.7988 -1.2533
H -0.3254 -1.4288 -0.3650
H -0.7417 -1.5548 -2.8146
H 0.4077 -0.2439 -3.0898
H -1.9509 0.5298 -3.1128
H -1.0032 1.3256 -1.8594
H -2.0764 0.1527 -0.3588

Harmonic vibrations (cm^-1): 38, 60, 77, 112, 125, 148, 185, 235, 286, 333, 394, 465, 482, 495, 516, 585, 664, 741, 796, 855, 880, 895, 956, 980, 1013, 1057, 1096, 1106, 1143, 1187, 1206, 1213, 1248, 1305, 1340, 1385, 1400, 1402, 1418, 1431, 1446, 1462, 1473, 1477, 1485, 1518, 1764, 1781, 3024, 3041, 3042, 3048, 3053, 3085, 3097, 3107, 3108, 3119, 3168, 3803
Zero-point energy: 116.3 kcal/mol
Entropy at 298.15 K (vibrations below 60 cm^-1 counted as 60): 442.9 J/(mol K)
Rotational constants (GHz): 1.984, 0.904, 0.710